## Electron affinities of radicals, calculated (gas phase, 298.15 K, from a machine-learned potential, ±2 kJ/mol)

radical	anion	electron affinity (kJ/mol)
C[Si](C)(C)c1ccc([NH])s1	C[Si](C)(C)c1ccc([NH-])s1	166